Cup cut from silver, Ag68, computed

Root-mean-square spreads of the atoms along three axes (Å): as cut 4.6 × 3.6 × 2.7, relaxed 3.4 × 2.9 × 2.5

Energy released: 27.3 eV, error not measured